**Conformers, calculated (gas phase, atoms numbered as in the SMILES, hydrogens last, from a machine-learned potential, ±0.1 kcal/mol)**

**C#C[C@@]1(N(C#N)Cc2cnco2)CCO[C@@H]1CCOCC**

conformer: shape, energy above the lowest (kcal/mol)
1: C2-C3-N4-C5 -180°; C3-N4-C7-C8 68°; N4-C7-C8-C9 87°; O15-C16-C17-C18 65°; C16-C17-C18-O19 61°, 0.00
2: C2-C3-N4-C5 -35°; C3-N4-C7-C8 -107°; N4-C7-C8-C9 120°; O15-C16-C17-C18 65°; C16-C17-C18-O19 61°, 1.75
3: C2-C3-N4-C5 -35°; C3-N4-C7-C8 -113°; N4-C7-C8-C9 1°; O15-C16-C17-C18 71°; C16-C17-C18-O19 60°, 2.21
4: C2-C3-N4-C5 108°; C3-N4-C7-C8 -66°; N4-C7-C8-C9 102°; O15-C16-C17-C18 -71°; C16-C17-C18-O19 61°, 2.49
5: C2-C3-N4-C5 165°; C3-N4-C7-C8 -153°; N4-C7-C8-C9 -108°; O15-C16-C17-C18 61°; C16-C17-C18-O19 65°, 3.08

**C#C[C@@]1(N(C#N)Cc2cnco2)CCO[C@H]1CCOCC**

1: C2-C3-N4-C5 -177°; C3-N4-C7-C8 -150°; N4-C7-C8-C9 -99°; O15-C16-C17-C18 177°; C16-C17-C18-O19 57°, 0.00
2: C2-C3-N4-C5 72°; C3-N4-C7-C8 72°; N4-C7-C8-C9 68°; O15-C16-C17-C18 -72°; C16-C17-C18-O19 -67°, 1.59
3: C2-C3-N4-C5 72°; C3-N4-C7-C8 -178°; N4-C7-C8-C9 85°; O15-C16-C17-C18 -81°; C16-C17-C18-O19 -68°, 2.64
4: C2-C3-N4-C5 150°; C3-N4-C7-C8 144°; N4-C7-C8-C9 -12°; O15-C16-C17-C18 -60°; C16-C17-C18-O19 180°, 2.66
5: C2-C3-N4-C5 -73°; C3-N4-C7-C8 -59°; N4-C7-C8-C9 114°; O15-C16-C17-C18 -95°; C16-C17-C18-O19 49°, 3.21

**C#C[C@@]1(N(C)C(=O)N(C=O)c2cc(NO)on2)CS1**

1: C2-C3-N4-C5 -78°; C3-N4-C6-O7 12°; N4-C6-N8-C9 72°; C6-N8-C9-O10 -11°; C6-N8-C11-C12 -26°, 0.00
2: C2-C3-N4-C5 -78°; C3-N4-C6-O7 -6°; N4-C6-N8-C9 -57°; C6-N8-C9-O10 11°; C6-N8-C11-C12 28°, 0.01
3: C2-C3-N4-C5 84°; C3-N4-C6-O7 -155°; N4-C6-N8-C9 -143°; C6-N8-C9-O10 -176°; C6-N8-C11-C12 -142°, 0.29
4: C2-C3-N4-C5 -81°; C3-N4-C6-O7 -167°; N4-C6-N8-C9 97°; C6-N8-C9-O10 -17°; C6-N8-C11-C12 -20°, 0.76

**C#C[C@@]1(N(C)/C(N)=N\O)O[C@@H]1C(=O)Nc1c[nH]c(C(=O)OC)c1**

1: C2-C3-N4-C5 51°; C3-N4-C6-N7 -154°; N4-C6-N7-H28 58°; C6-N8-O9-H30 -167°; O10-C11-C12-O13 171°; hydrogen bond N14-H···O10 2.19 Å, 0.00
2: C2-C3-N4-C5 84°; C3-N4-C6-N7 -144°; N4-C6-N7-H28 -178°; C6-N8-O9-H30 156°; O10-C11-C12-O13 -9°, 3.55
3: C2-C3-N4-C5 133°; C3-N4-C6-N7 145°; N4-C6-N7-H28 179°; C6-N8-O9-H30 169°; O10-C11-C12-O13 52°; hydrogen bond N14-H···O9 1.90 Å, 3.73
4: C2-C3-N4-C5 -81°; C3-N4-C6-N7 60°; N4-C6-N7-H28 -35°; C6-N8-O9-H30 -180°; O10-C11-C12-O13 170°; hydrogen bond N7-H···O10 2.07 Å, 4.26
5: C2-C3-N4-C5 84°; C3-N4-C6-N7 -143°; N4-C6-N7-H28 -178°; C6-N8-O9-H30 157°; O10-C11-C12-O13 -10°, 5.05